**Computed tautomeric equilibria (gas phase, 298.15 K, ±2 kJ/mol)**

{"tautomer_a": "C=C(O)OC1OC1S(C)(=O)=O", "tautomer_b": "CC(=O)OC1OC1S(C)(=O)=O", "delta_h_a_to_b_kj_per_mol": -103, "delta_g_a_to_b_kj_per_mol": -106, "b_at_equilibrium": ">99"}
{"tautomer_a": "C=C(O)OC1OC1c1ccc(Cl)cc1", "tautomer_b": "CC(=O)OC1OC1c1ccc(Cl)cc1", "delta_h_a_to_b_kj_per_mol": -105, "delta_g_a_to_b_kj_per_mol": -109, "b_at_equilibrium": ">99"}
{"tautomer_a": "COC(O)=C1OC1B(O)O", "tautomer_b": "COC(=O)C1OC1B(O)O", "delta_h_a_to_b_kj_per_mol": -170, "delta_g_a_to_b_kj_per_mol": -163, "b_at_equilibrium": ">99"}
{"tautomer_a": "COC(O)=C1OC1C", "tautomer_b": "COC(=O)C1OC1C", "delta_h_a_to_b_kj_per_mol": -164, "delta_g_a_to_b_kj_per_mol": -162, "b_at_equilibrium": ">99"}